**Computed conformers (gas phase, atoms numbered as in the SMILES, hydrogens last, ±0.1 kcal/mol)**

Cc1cc(-c2ccccc2)oc1C1CC1:

{"conformer": "1", "shape": "C3-C4-C5-C6 2°; O11-C12-C13-C14 -62°", "delta_e_kcal_per_mol": 0.00}
{"conformer": "2", "shape": "C3-C4-C5-C6 -7°; O11-C12-C13-C14 159°", "delta_e_kcal_per_mol": 1.73}

Cc1cc(C(=O)O)c(Cl)o1:

{"conformer": "1", "shape": "C3-C4-C5-O6 0°; C4-C5-O7-H15 -180°", "delta_e_kcal_per_mol": 0.00}
{"conformer": "2", "shape": "C3-C4-C5-O6 -180°; C4-C5-O7-H15 180°", "delta_e_kcal_per_mol": 0.07}
{"conformer": "3", "shape": "C3-C4-C5-O6 0°; C4-C5-O7-H15 0°", "delta_e_kcal_per_mol": 3.14}
{"conformer": "4", "shape": "C3-C4-C5-O6 166°; C4-C5-O7-H15 -5°", "delta_e_kcal_per_mol": 6.16}

N#Cc1cc(C(=O)O)c(C(=O)O)o1:

{"conformer": "1", "shape": "C4-C5-C6-O7 0°; C5-C6-O8-H15 0°; C5-C9-C10-O11 0°; C9-C10-O12-H16 -180°; hydrogen bond O8-H···O11 1.70 Å", "delta_e_kcal_per_mol": 0.00}
{"conformer": "2", "shape": "C4-C5-C6-O7 179°; C5-C6-O8-H15 180°; C5-C9-C10-O11 -180°; C9-C10-O12-H16 0°; hydrogen bond O12-H···O7 1.68 Å", "delta_e_kcal_per_mol": 0.06}
{"conformer": "3", "shape": "C4-C5-C6-O7 0°; C5-C6-O8-H15 0°; C5-C9-C10-O11 0°; C9-C10-O12-H16 0°; hydrogen bond O8-H···O11 1.70 Å", "delta_e_kcal_per_mol": 1.87}
{"conformer": "4", "shape": "C4-C5-C6-O7 -25°; C5-C6-O8-H15 179°; C5-C9-C10-O11 -18°; C9-C10-O12-H16 178°", "delta_e_kcal_per_mol": 4.20}
{"conformer": "5", "shape": "C4-C5-C6-O7 1°; C5-C6-O8-H15 180°; C5-C9-C10-O11 -180°; C9-C10-O12-H16 -1°", "delta_e_kcal_per_mol": 4.59}

N#Cc1cc([N+](=O)[O-])oc1Cc1ccccc1:

{"conformer": "1", "shape": "C4-C5-N6-O7 0°; O9-C10-C11-C12 -81°; C10-C11-C12-C13 -89°", "delta_e_kcal_per_mol": 0.00}
{"conformer": "2", "shape": "C4-C5-N6-O7 2°; O9-C10-C11-C12 79°; C10-C11-C12-C13 -85°", "delta_e_kcal_per_mol": 0.00}
{"conformer": "3", "shape": "C4-C5-N6-O7 180°; O9-C10-C11-C12 -76°; C10-C11-C12-C13 84°", "delta_e_kcal_per_mol": 0.01}